## Bond dissociation enthalpy by substituent, calculated (isolated molecules, 298.15 K, machine-learned potential, ±0.02 eV)

substituent: molecule; product; bond dissociation enthalpy (eV)
nitro: [N-]=[N+]=Cc1ccc([N+](=O)[O-])cc1; [N-]=[N+]=Cc1c[c]c([N+](=O)[O-])cc1 + [H]; 5.012
fluoro: [N-]=[N+]=Cc1ccc(F)cc1; [N-]=[N+]=Cc1c[c]c(F)cc1 + [H]; 4.994
acetoxy: CC(=O)Oc1ccc(C=[N+]=[N-])cc1; CC(=O)Oc1[c]cc(C=[N+]=[N-])cc1 + [H]; 4.928
carbamoyl: [N-]=[N+]=Cc1ccc(C(N)=O)cc1; [N-]=[N+]=Cc1c[c]c(C(N)=O)cc1 + [H]; 4.807
methoxy: COc1ccc(C=[N+]=[N-])cc1; COc1[c]cc(C=[N+]=[N-])cc1 + [H]; 4.881
hydroxy: [N-]=[N+]=Cc1ccc(O)cc1; [N-]=[N+]=Cc1c[c]c(O)cc1 + [H]; 4.911
H: [N-]=[N+]=Cc1ccccc1; [N-]=[N+]=Cc1c[c]ccc1 + [H]; 4.881
mercapto: [N-]=[N+]=Cc1ccc(S)cc1; [N-]=[N+]=Cc1c[c]c(S)cc1 + [H]; 4.890

methylsulfonyl: CS(=O)(=O)C(Cl)NC(=O)c1ccccc1; CS(=O)(=O)C(Cl)NC(=O)c1c[c]ccc1 + [H]; 4.911
cyclopropyl: O=C(NC(Cl)C1CC1)c1ccccc1; O=C(NC(Cl)C1CC1)c1c[c]ccc1 + [H]; 4.896
methoxy: COC(Cl)NC(=O)c1ccccc1; COC(Cl)NC(=O)c1c[c]ccc1 + [H]; 4.901
ethyl: CCC(Cl)NC(=O)c1ccccc1; CCC(Cl)NC(=O)c1c[c]ccc1 + [H]; 4.899
chloro: O=C(NC(Cl)Cl)c1ccccc1; O=C(NC(Cl)Cl)c1c[c]ccc1 + [H]; 4.905
acetyl: CC(=O)C(Cl)NC(=O)c1ccccc1; CC(=O)C(Cl)NC(=O)c1c[c]ccc1 + [H]; 4.899
dimethylamino: CN(C)C(Cl)NC(=O)c1ccccc1; CN(C)C(Cl)NC(=O)c1c[c]ccc1 + [H]; 4.899
cyano: N#CC(Cl)NC(=O)c1ccccc1; N#CC(Cl)NC(=O)c1c[c]ccc1 + [H]; 4.909

methoxy: COCC#CCC(C)(C)C; [C]#CCOC + [CH2]C(C)(C)C; 5.479
fluoro: CC(C)(C)CC#CCF; [CH2]C(C)(C)C + [C]#CCF; 5.524
mercapto: CC(C)(C)CC#CCS; [CH2]C(C)(C)C + [C]#CCS; 5.499
dimethylamino: CN(C)CC#CCC(C)(C)C; [C]#CCN(C)C + [CH2]C(C)(C)C; 5.445
carboxy: CC(C)(C)CC#CCC(=O)O; [CH2]C(C)(C)C + [C]#CCC(=O)O; 5.541
acetamido: CC(=O)NCC#CCC(C)(C)C; [C]#CCNC(C)=O + [CH2]C(C)(C)C; 5.508
isopropyl: CC(C)CC#CCC(C)(C)C; [C]#CCC(C)C + [CH2]C(C)(C)C; 5.462
cyclopropyl: CC(C)(C)CC#CCC1CC1; [CH2]C(C)(C)C + [C]#CCC1CC1; 5.487